A relaxed molecule, calculated positions (Å). Atoms in the order of the SMILES, hydrogens last

C=CC[C@@H](C)Cl

Bonds of each atom but hydrogen, with their lengths:
C1: C2 1.331, H7 1.082, H8 1.080
C2: C1 1.331, C3 1.497, H9 1.084
C3: C2 1.497, C4 1.521, H10 1.093, H11 1.092
C4: C3 1.521, C5 1.513, Cl6 1.803, H12 1.088
C5: C4 1.513, H13 1.087, H14 1.091, H15 1.089
Cl6: C4 1.803

Double bond: C1=C2

C4 [C@@H]: H12, C5, Cl6 clockwise seen from C3

C1: at (1.214, -1.631, 1.672)
C2: at (0.209, -0.796, 1.420)
C3: at (-0.314, -0.511, 0.047)
C4: at (-0.144, 0.939, -0.381)
C5: at (-0.568, 1.177, -1.814)
Cl6: at (-1.117, 2.006, 0.698)
H7: at (1.710, -2.171, 0.876)
H8: at (1.565, -1.799, 2.679)
H9: at (-0.267, -0.268, 2.238)
H10: at (-1.376, -0.761, -0.016)
H11: at (0.216, -1.133, -0.678)
H12: at (0.886, 1.253, -0.225)
H13: at (-0.457, 2.225, -2.082)
H14: at (0.052, 0.577, -2.481)
H15: at (-1.609, 0.890, -1.954)